## Enthalpies of homolysis of FC(F)(F)OC1CC1Cc1ccccc1 (computed, gas phase, 298.15 K, some bonds left out, ±0.03 eV)

bond: radicals formed; enthalpy of homolysis (eV)
C-F: [F] + F[C](F)OC1CC1Cc1ccccc1; 5.573
C-H: FC(F)(F)OC1CC1Cc1cc[c]cc1 + [H]; 4.901
C-H: FC(F)(F)OC1CC1Cc1c[c]ccc1 + [H]; 4.888
C-H: FC(F)(F)OC1CC1Cc1[c]cccc1 + [H]; 4.886
C-H: FC(F)(F)OC1[CH]C1Cc1ccccc1 + [H]; 4.748
C-O: [O]C(F)(F)F + [CH]1CC1Cc1ccccc1; 4.653
C-H: FC(F)(F)OC1C[C]1Cc1ccccc1 + [H]; 4.628
C-H: FC(F)(F)O[C]1CC1Cc1ccccc1 + [H]; 4.620
C-C: [CH2]C1CC1OC(F)(F)F + [c]1ccccc1; 4.356
C-C: FC(F)(F)OC1[CH]C1 + [CH2]c1ccccc1; 3.789
C-H: FC(F)(F)OC1CC1[CH]c1ccccc1 + [H]; 3.755